# Computed proton affinities (isolated molecules, 298.15 K, machine-learned potential, ±2 kJ/mol)

## CC(C)CNC(=O)NCCc1ccccc1

ion formed	atom	proton affinity (kJ/mol)
CC(C)CNC(=[OH+])NCCc1ccccc1	O	946

## CC(C)CNC(=O)NCCl

ion formed	atom	proton affinity (kJ/mol)
CC(C)CNC(=[OH+])NCCl	O	895

## CC(C)CNC(=O)NCN(C)C

ion formed	atom	proton affinity (kJ/mol)
CC(C)CNC(=O)NC[NH+](C)C	N	989
CC(C)CNC(=[OH+])NCN(C)C	O	969

## CC(C)CNC(=O)NCS

ion formed	atom	proton affinity (kJ/mol)
CC(C)CNC(=[OH+])NCS	O	915

## CC(C)CNC(=O)NCS(C)(=O)=O

ion formed	atom	proton affinity (kJ/mol)
CC(C)CNC(=[OH+])NCS(C)(=O)=O	O	918

## CC(C)CNC(=O)NCc1ccccc1

ion formed	atom	proton affinity (kJ/mol)
CC(C)CNC(=[OH+])NCc1ccccc1	O	941